Electron affinities of radicals, calculated (isolated molecules, 298.15 K, ±0.02 eV)

radical	anion	electron affinity (eV)
[C]#CS(C)=O	[C-]#CS(C)=O	3.662
C#CS([CH2])=O	C#CS([CH2-])=O	2.118
CC1CCCC(C[O])O1	CC1CCCC(C[O-])O1	1.928
[CH2]S(=O)(=O)c1cc(CN)ccc1C1CC1	[CH2-]S(=O)(=O)c1cc(CN)ccc1C1CC1	2.438
CS(=O)(=O)c1cc(C[NH])ccc1C1CC1	CS(=O)(=O)c1cc(C[NH-])ccc1C1CC1	1.346
[O]c1nc(Cl)co1	[O-]c1nc(Cl)co1	2.824